Enthalpies of isomers of C10H12O3, computed (gas phase, 298.15 K, from a machine-learned potential, ±1 kJ/mol)

isomer,enthalpy above the lowest of these (kJ/mol)
CC/C(O)=C/C(=O)Cc1ccco1,0
CC/C(O)=C\C(=O)Cc1ccco1,41